Isomers (computed, gas phase, 298.15 K)

**C6H10O4 (±0.8 kJ/mol)**

isomer	relative enthalpy (kJ/mol)
CC(=O)O[C@@H]1C[C@@H](O)CO1	3
CC(=O)O[C@@H]1C[C@H](O)CO1	0

**C11H12O (±0.9 kJ/mol)**

isomer	relative enthalpy (kJ/mol)
CC#C/C=C/C=C\C=C/[C@@H]1CO1	14
CC#C/C=C/C=C/C=C\[C@@H]1CO1	8
CC#C/C=C/C=C\C=C\[C@@H]1CO1	7
CC#C\C=C/C=C/C=C/[C@@H]1CO1	0

**C9H17F2N3 (±1 kJ/mol)**

isomer	relative enthalpy (kJ/mol)
C[C@@]1(C(F)F)NCN[C@@H]2CNCC[C@@H]21	15
C[C@@]1(C(F)F)NCN[C@H]2CNCC[C@H]21	10
C[C@@]1(C(F)F)NCN[C@H]2CNCC[C@@H]21	7
C[C@@]1(C(F)F)NCN[C@@H]2CNCC[C@H]21	0

**C15H15NO6 (±1.3 kJ/mol)**

isomer	relative enthalpy (kJ/mol)
O=C(O[C@@H]1COCC[C@H]1CC(=O)c1ccco1)c1cocn1	3
O=C(O[C@@H]1COCC[C@@H]1CC(=O)c1ccco1)c1cocn1	0

**C9H18N4O2S (±1.1 kJ/mol)**

isomer	relative enthalpy (kJ/mol)
CCO[C@@H]1C[C@H]2SCN[C@]2(CNC(N)=O)N1	75
CCO[C@@H]1C[C@@H]2SCN[C@@]2(CNC(N)=O)N1	68
CCO[C@@H]1C[C@@H]2SCN[C@]2(CNC(N)=O)N1	12
CCO[C@@H]1C[C@H]2SCN[C@@]2(CNC(N)=O)N1	0

**C16H28F2N2O2S (±1.4 kJ/mol)**

isomer	relative enthalpy (kJ/mol)
C[C@@H]1CS[C@H]([C@@H](N)O[C@@]2(F)CC[C@]2(F)[C@@H](C)N2CCCOC2)C1	17
C[C@@H]1CS[C@@H]([C@@H](N)O[C@@]2(F)CC[C@@]2(F)[C@@H](C)N2CCCOC2)C1	17
C[C@@H]1CS[C@@H]([C@@H](N)O[C@@]2(F)CC[C@]2(F)[C@@H](C)N2CCCOC2)C1	13
C[C@@H]1CS[C@@H]([C@H](N)O[C@@]2(F)CC[C@]2(F)[C@H](C)N2CCCOC2)C1	0

**C9H14F2O (±0.9 kJ/mol)**

isomer	relative enthalpy (kJ/mol)
FC(F)[C@@H]1CCC[C@H]2COC[C@@H]21	14
FC(F)[C@@H]1CCC[C@H]2COC[C@H]21	3
FC(F)[C@@H]1CCC[C@@H]2COC[C@@H]21	0
FC(F)[C@@H]1CCC[C@@H]2COC[C@H]21	0

**C12H13NO (±3 kJ/mol)**

isomer	relative enthalpy (kJ/mol)
O=C[C@@H](/C=C\C1CC1)c1ccncc1	245
C=C(C)/N=C/C=C/Oc1ccccc1	227
C#CCNC(=O)Cc1ccc(C)cc1	178
COc1ccc(Cc2ccccc2)[nH]1	119
COc1ccc(-c2ccc(C)cc2)[nH]1	100
c1ccc(CCCc2cnco2)cc1	86
CCc1cccc2cc(C(C)=O)[nH]c12	0